## Conformers (computed, gas phase, atoms numbered as in the SMILES, hydrogens last, machine-learned potential, ±0.1 kcal/mol)

### CCCOC(=O)OCc1ccncc1

conformer  shape                                                                                     energy above the lowest (kcal/mol)
1          C1-C2-C3-O4 -59°; C2-C3-O4-C5 -82°; C3-O4-C5-O6 -3°; O4-C5-O7-C8 -177°; C5-O7-C8-C9 82°   0.00
2          C1-C2-C3-O4 64°; C2-C3-O4-C5 -176°; C3-O4-C5-O6 0°; O4-C5-O7-C8 -176°; C5-O7-C8-C9 80°    0.01
3          C1-C2-C3-O4 -177°; C2-C3-O4-C5 -84°; C3-O4-C5-O6 -2°; O4-C5-O7-C8 176°; C5-O7-C8-C9 -83°  0.14
4          C1-C2-C3-O4 -60°; C2-C3-O4-C5 -83°; C3-O4-C5-O6 -2°; O4-C5-O7-C8 176°; C5-O7-C8-C9 -82°   0.17
5          C1-C2-C3-O4 -63°; C2-C3-O4-C5 180°; C3-O4-C5-O6 0°; O4-C5-O7-C8 -179°; C5-O7-C8-C9 179°   0.29

### c1ccc(Nc2ncon2)c(CN[C@@H]2CCNCCS2)c1

conformer  shape                                                                                                                                 energy above the lowest (kcal/mol)
1          C3-C4-N5-C6 -5°; C4-N5-C6-N7 173°; C4-C11-C12-N13 56°; C11-C12-N13-C14 64°; C12-N13-C14-C15 -172°; hydrogen bond N5-H···N13 1.99 Å    0.00
2          C3-C4-N5-C6 0°; C4-N5-C6-N7 -33°; C4-C11-C12-N13 56°; C11-C12-N13-C14 58°; C12-N13-C14-C15 -173°; hydrogen bond N5-H···N13 1.98 Å     1.37
3          C3-C4-N5-C6 -5°; C4-N5-C6-N7 176°; C4-C11-C12-N13 51°; C11-C12-N13-C14 78°; C12-N13-C14-C15 -75°; hydrogen bond N5-H···N13 1.98 Å     2.18
4          C3-C4-N5-C6 3°; C4-N5-C6-N7 -171°; C4-C11-C12-N13 -58°; C11-C12-N13-C14 177°; C12-N13-C14-C15 -169°; hydrogen bond N5-H···N13 2.01 Å  4.01
5          C3-C4-N5-C6 -8°; C4-N5-C6-N7 174°; C4-C11-C12-N13 58°; C11-C12-N13-C14 74°; C12-N13-C14-C15 -90°; hydrogen bond N5-H···N13 2.02 Å     4.90

### N#C[C@@](N)(CO)Cc1ccncc1

conformer  shape                                                                                                                     energy above the lowest (kcal/mol)
1          C2-C3-N4-H14 -72°; C2-C3-C5-O6 -178°; C3-C5-O6-H18 47°; C2-C3-C7-C8 68°; C3-C7-C8-C9 96°; hydrogen bond O6-H···N4 2.27 Å  0.00
2          C2-C3-N4-H14 -53°; C2-C3-C5-O6 -62°; C3-C5-O6-H18 73°; C2-C3-C7-C8 66°; C3-C7-C8-C9 91°                                   0.13
3          C2-C3-N4-H14 -72°; C2-C3-C5-O6 179°; C3-C5-O6-H18 50°; C2-C3-C7-C8 -62°; C3-C7-C8-C9 -92°                                 0.23
4          C2-C3-N4-H14 -67°; C2-C3-C5-O6 57°; C3-C5-O6-H18 -72°; C2-C3-C7-C8 64°; C3-C7-C8-C9 95°                                   0.85
5          C2-C3-N4-H14 -54°; C2-C3-C5-O6 -64°; C3-C5-O6-H18 178°; C2-C3-C7-C8 65°; C3-C7-C8-C9 -88°                                 1.81

### NS(=O)(=O)c1cccc2c(/C=N/O)nccc12

conformer  shape                                                                          energy above the lowest (kcal/mol)
1          H18-N1-S2-O3 148°; N1-S2-C5-C6 115°; C9-C10-C11-N12 0°; C11-N12-O13-H24 -180°  0.00
2          H18-N1-S2-O3 130°; N1-S2-C5-C6 0°; C9-C10-C11-N12 -1°; C11-N12-O13-H24 180°    0.98